Calculated tautomeric equilibria (isolated molecules, 298.15 K, ±2 kJ/mol)

tautomer A	tautomer B	ΔH (A to B) (kJ/mol)	ΔG (A to B) (kJ/mol)
COC(=O)CN(C)C(=O)CN(C)C	COC(O)=CN(C)C(O)=CN(C)C	181	181
COC(=O)CN(C)C(=O)CN(C)C	COC(O)=CN(C)C(=O)CN(C)C	94	95
COC(=O)CN(C)C(=O)CN(C)C	COC(=O)CN(C)C(O)=CN(C)C	83	83
CS(=O)(=O)COC(=O)C(O)C=O	CS(=O)(=O)COC(O)C(=O)C=O	71	70
CS(=O)(=O)COC(=O)C(O)C=O	CS(=O)(=O)COC(=O)C(=O)CO	10	7
CS(=O)(=O)COC(=O)C(O)C=O	CS(=O)(=O)COC(O)=C(O)C=O	59	62
CS(=O)(=O)COC(=O)C(O)C=O	CS(=O)(=O)COC(=O)C(O)=CO	-1	-2
CSc1coc(Cc2ccccc2)n1	CSC1=COC(=Cc2ccccc2)N1	80	80
CC(=O)N1CCC(C(C)C)CC1=O	C=C(O)N1CCC(C(C)C)CC1=O	69	72
CC(=O)N1CCC(C(C)C)CC1=O	C=C(O)N1CCC(C(C)C)C=C1O	171	171
CC(=O)N1CCC(C(C)C)CC1=O	CC(=O)N1CCC(C(C)C)C=C1O	63	65